Isomers, computed (gas phase, 298.15 K, machine-learned potential, ±0.011 eV)

C12H24S2Si

| isomer | ΔH relative to the lowest isomer listed (eV) |
| --- | --- |
| C[Si](C)(C)[C@@H]1CC[C@H]2CCCS[C@H]2SC1 | 0.073 |
| C[Si](C)(C)[C@@H]1CC[C@@H]2CCCS[C@@H]2SC1 | 0.071 |
| C[Si](C)(C)[C@@H]1CC[C@@H]2CCCS[C@H]2SC1 | 0.043 |
| C[Si](C)(C)[C@@H]1CC[C@H]2CCCS[C@@H]2SC1 | 0.000 |

C6H10OS

| isomer | ΔH relative to the lowest isomer listed (eV) |
| --- | --- |
| CO[C@@]12C[C@@H]1CCS2 | 1.284 |
| O=C[C@@H]1CCCCS1 | 0.000 |

C9H16O3S

| isomer | ΔH relative to the lowest isomer listed (eV) |
| --- | --- |
| CS(=O)(=O)[C@@H]1CC[C@H]2COCC[C@@H]21 | 0.120 |
| CS(=O)(=O)[C@@H]1CC[C@@H]2COCC[C@@H]21 | 0.066 |
| CS(=O)(=O)[C@@H]1CC[C@@H]2COCC[C@H]21 | 0.034 |
| CS(=O)(=O)[C@@H]1CC[C@H]2COCC[C@H]21 | 0.000 |

C4H4F2S

| isomer | ΔH relative to the lowest isomer listed (eV) |
| --- | --- |
| FC(F)C#CCS | 0.260 |
| FC(F)C=C=CS | 0.000 |

C6H10BrN3

| isomer | ΔH relative to the lowest isomer listed (eV) |
| --- | --- |
| N#C[C@@]1(Br)CCC[C@H]1NN | 0.013 |
| N#C[C@@]1(Br)CCC[C@@H]1NN | 0.000 |

C12H25NSi

| isomer | ΔH relative to the lowest isomer listed (eV) |
| --- | --- |
| C=C[C@@H](C[C@H](C=C)[Si](C)(C)C)N(C)C | 0.008 |
| C=C[C@H](C[C@H](C=C)N(C)C)[Si](C)(C)C | 0.000 |

C17H30N2O2

| isomer | ΔH relative to the lowest isomer listed (eV) |
| --- | --- |
| CC[C@@H]1[C@@H]2CCC[C@H]2C[C@@H]1NCOC(=O)C1CCNCC1 | 0.416 |
| CC[C@@H]1[C@H]2CCC[C@@H]2C[C@@H]1NCOC(=O)C1CCNCC1 | 0.299 |
| CC[C@@H]1[C@@H]2CCC[C@H]2C[C@H]1NCOC(=O)C1CCNCC1 | 0.263 |
| CC[C@@H]1[C@@H]2CCC[C@@H]2C[C@@H]1NCOC(=O)C1CCNCC1 | 0.000 |

C7H8F2O3

| isomer | ΔH relative to the lowest isomer listed (eV) |
| --- | --- |
| C=CO[C@@H](/C=C\C(F)F)C(=O)O | 0.056 |
| C=CO[C@@H](/C=C/C(F)F)C(=O)O | 0.000 |